**Enthalpies of isomers (calculated, gas phase, 298.15 K)**

C11H13NO3 (±0.2 kcal/mol):

{"isomer": "O=C(/C=C(\\O)c1ccncc1)CCCO", "delta_h_relative_to_the_lowest_isomer_listed_kcal_per_mol": 0.0}
{"isomer": "O=C(/C=C(/O)c1ccncc1)CCCO", "delta_h_relative_to_the_lowest_isomer_listed_kcal_per_mol": 12.2}

C13H10N2O2 (±0.3 kcal/mol):

{"isomer": "C=C/C=C(\\C(N)=O)C(=O)c1ccc(C#N)cc1", "delta_h_relative_to_the_lowest_isomer_listed_kcal_per_mol": 0.0}
{"isomer": "C=C/C=C(/C(N)=O)C(=O)c1ccc(C#N)cc1", "delta_h_relative_to_the_lowest_isomer_listed_kcal_per_mol": 0.2}

C7H9NO2S (±0.5 kcal/mol):

{"isomer": "CCc1nc(OC(C)=O)cs1", "delta_h_relative_to_the_lowest_isomer_listed_kcal_per_mol": 0.0}
{"isomer": "O=C(Cc1cccs1)NCO", "delta_h_relative_to_the_lowest_isomer_listed_kcal_per_mol": 0.8}
{"isomer": "CS(=O)(=O)c1ccccc1N", "delta_h_relative_to_the_lowest_isomer_listed_kcal_per_mol": 6.6}
{"isomer": "CC(=O)Oc1cscc1CN", "delta_h_relative_to_the_lowest_isomer_listed_kcal_per_mol": 9.0}
{"isomer": "Cc1cccc(S(C)(=O)=O)n1", "delta_h_relative_to_the_lowest_isomer_listed_kcal_per_mol": 14.2}
{"isomer": "OCC/C(=N\\O)c1cccs1", "delta_h_relative_to_the_lowest_isomer_listed_kcal_per_mol": 47.8}

C13H20OSi (±0.7 kcal/mol):

{"isomer": "CC(=O)Cc1cccc(C[Si](C)(C)C)c1", "delta_h_relative_to_the_lowest_isomer_listed_kcal_per_mol": 0.0}
{"isomer": "Cc1ccc(C[C@H](C=O)[Si](C)(C)C)cc1", "delta_h_relative_to_the_lowest_isomer_listed_kcal_per_mol": 6.6}
{"isomer": "C[Si](C)(C)[C@H](C=O)CCc1ccccc1", "delta_h_relative_to_the_lowest_isomer_listed_kcal_per_mol": 8.2}
{"isomer": "Cc1ccc(/C=C(\\O)C[Si](C)(C)C)cc1", "delta_h_relative_to_the_lowest_isomer_listed_kcal_per_mol": 8.6}
{"isomer": "Cc1ccc(/C=C/[C@H](O)[Si](C)(C)C)cc1", "delta_h_relative_to_the_lowest_isomer_listed_kcal_per_mol": 19.0}
{"isomer": "COc1ccc(/C=C/C[Si](C)(C)C)cc1", "delta_h_relative_to_the_lowest_isomer_listed_kcal_per_mol": 24.6}
{"isomer": "COc1ccc(C/C=C/[Si](C)(C)C)cc1", "delta_h_relative_to_the_lowest_isomer_listed_kcal_per_mol": 28.1}
{"isomer": "COC/C=C/c1cccc([Si](C)(C)C)c1", "delta_h_relative_to_the_lowest_isomer_listed_kcal_per_mol": 30.1}

C10H11ClN2O2 (±0.2 kcal/mol):

{"isomer": "NCCC(=O)O/N=C/c1ccc(Cl)cc1", "delta_h_relative_to_the_lowest_isomer_listed_kcal_per_mol": 0.0}
{"isomer": "NCCC(=O)O/N=C\\c1ccc(Cl)cc1", "delta_h_relative_to_the_lowest_isomer_listed_kcal_per_mol": 2.3}

C14H16N2O2S2 (±0.3 kcal/mol):

{"isomer": "N#Cc1ccc(NS(=O)(=O)[C@H]2CS[C@@H]3CCC[C@@H]32)cc1", "delta_h_relative_to_the_lowest_isomer_listed_kcal_per_mol": 0.0}
{"isomer": "N#Cc1ccc(NS(=O)(=O)[C@H]2CS[C@H]3CCC[C@@H]23)cc1", "delta_h_relative_to_the_lowest_isomer_listed_kcal_per_mol": 1.3}
{"isomer": "N#Cc1ccc(NS(=O)(=O)[C@H]2CS[C@H]3CCC[C@H]23)cc1", "delta_h_relative_to_the_lowest_isomer_listed_kcal_per_mol": 7.4}
{"isomer": "N#Cc1ccc(NS(=O)(=O)[C@H]2CS[C@@H]3CCC[C@H]32)cc1", "delta_h_relative_to_the_lowest_isomer_listed_kcal_per_mol": 9.3}